A distorted molecule, calculated positions (Å), displacements from the relaxed shape (Å), forces (kJ/mol/Å, ±0.9) and work on the way back, half of force times distance (kJ/mol). Atoms in the order of the SMILES, hydrogens last

C=C[C@H](CN)OC(=O)CC(F)F:

23
positions, displacements, forces, work
C 2.597 -0.827 0.423 0.021 -0.019 0.014 -166.2 172.0 -48.9 3.7
C 1.548 -1.520 0.870 -0.006 0.018 0.024 43.0 27.5 -53.0 0.5
C 0.115 -1.121 0.841 -0.006 -0.001 -0.031 59.6 75.0 170.8 2.9
C -0.698 -1.954 -0.066 0.038 0.008 0.017 -235.5 -125.2 -102.3 5.8
N -0.405 -1.848 -1.501 0.002 -0.002 -0.010 -45.6 75.0 38.6 0.3
O 0.042 0.268 0.472 -0.003 0.003 -0.011 -12.3 1.3 -12.8 -0.1
C -1.041 0.947 0.873 0.006 0.011 -0.009 -115.6 -108.5 116.3 1.5
O -1.917 0.498 1.605 -0.008 0.013 0.020 128.3 58.6 -105.2 1.2
C -1.039 2.334 0.334 -0.006 -0.011 -0.013 -90.2 47.3 -16.7 -0.1
C -0.488 2.432 -1.064 -0.011 -0.005 -0.014 73.4 60.2 58.8 1.0
F -0.591 3.736 -1.482 -0.011 0.020 0.009 -4.6 -56.6 -1.5 0.5
F -1.186 1.651 -1.892 0.031 -0.011 -0.002 -56.3 -24.7 -62.7 0.7
H 2.468 0.209 0.034 0.032 0.009 -0.015 -1.8 -91.2 36.5 0.7
H 3.574 -1.188 0.362 -0.005 0.018 -0.051 121.8 -75.2 22.4 1.6
H 1.680 -2.519 1.218 -0.044 0.029 0.017 18.9 -62.6 23.6 1.1
H -0.293 -1.220 1.865 -0.010 -0.006 -0.016 9.0 7.9 -39.0 -0.2
H -0.647 -3.034 0.239 -0.006 -0.029 0.014 23.2 92.3 -20.0 1.5
H -1.793 -1.700 0.073 -0.014 -0.017 0.017 114.1 -11.4 -10.2 0.8
H -0.599 -0.879 -1.822 -0.007 0.029 -0.002 33.9 -97.6 30.3 1.6
H 0.575 -2.035 -1.621 -0.001 -0.008 0.025 33.1 10.8 -32.2 0.5
H -2.085 2.698 0.365 -0.035 -0.032 0.009 63.1 -12.0 -11.0 1.0
H -0.442 2.962 0.979 -0.020 0.000 -0.027 16.7 18.4 19.9 0.4
H 0.558 2.127 -1.133 -0.003 0.000 0.006 -10.2 18.6 -2.0 0.0

Sum of the work: 26.8 kJ/mol. Energy above the relaxed shape: 27.0 kJ/mol